# Reaction thermochemistry (computed, gas phase, 298.15 K, ±0.03 eV)

reaction: type; heat of reaction (eV)
O=CC(Cl)CCc1ccc([N+](=O)[O-])cc1 + OO (hydrogen peroxide) → O=C(O)C(Cl)CCc1ccc([N+](=O)[O-])cc1 + O (water): oxidation of the C(=O)-H group with hydrogen peroxide; -3.738
O=CC(Cl)CCc1ccc([N+](=O)[O-])cc1 + CN (methylamine) → CN=CC(Cl)CCc1ccc([N+](=O)[O-])cc1 + O (water): imine formation with methylamine; -0.286
O=CC(Cl)CCc1ccc([N+](=O)[O-])cc1 + NO (hydroxylamine) → O=[N+]([O-])c1ccc(CCC(Cl)C=NO)cc1 + O (water): oxime formation; -0.595
O=CC(Cl)CCc1ccc([N+](=O)[O-])cc1 + [H][H] (hydrogen) → O=[N+]([O-])c1ccc(CCC(Cl)CO)cc1: hydrogenation of the C=O bond; -0.902
O=CC(Cl)CCc1ccc([N+](=O)[O-])cc1 + O[N+](=O)[O-] (nitric acid) → O=CC(Cl)CCc1ccc([N+](=O)[O-])c([N+](=O)[O-])c1 + O (water): nitration of the aromatic ring with nitric acid; -0.820
O=CC(Cl)CCc1ccc([N+](=O)[O-])cc1 + C (methane) → CCC(Cl)C=O + Cc1ccc([N+](=O)[O-])cc1: exchange of groups with methane; 0.137
O=CC(Cl)CCc1ccc([N+](=O)[O-])cc1 + 3 [H][H] (hydrogen) → Nc1ccc(CCC(Cl)C=O)cc1 + 2 O (water): reduction of the nitro group with hydrogen; -4.740
O=CC(Cl)CCc1ccc([N+](=O)[O-])cc1 + ClCl (chlorine) → O=CC(Cl)C(Cl)Cc1ccc([N+](=O)[O-])cc1 + Cl (hydrogen chloride): chlorination of a saturated carbon; -1.216
O=[N+]([O-])C(Cl)CCOC(F)(F)F + C (methane) → CC(Cl)[N+](=O)[O-] + CCOC(F)(F)F: exchange of groups with methane; 0.037
O=[N+]([O-])C(Cl)CCOC(F)(F)F → O=[N+]([O-])C=CCOC(F)(F)F + Cl (hydrogen chloride): loss of hydrogen chloride; 0.554
O=[N+]([O-])C(Cl)CCOC(F)(F)F + C (methane) → CCC(Cl)[N+](=O)[O-] + COC(F)(F)F: exchange of groups with methane; 0.145
O=[N+]([O-])C(Cl)CCOC(F)(F)F + ClCl (chlorine) → O=[N+]([O-])C(Cl)CC(Cl)OC(F)(F)F + Cl (hydrogen chloride): chlorination of a saturated carbon; -1.173
O=[N+]([O-])C(Cl)CCOC(F)(F)F + ClCl (chlorine) → O=[N+]([O-])C(Cl)(Cl)CCOC(F)(F)F + Cl (hydrogen chloride): chlorination of a saturated carbon; -0.912
O=[N+]([O-])C(Cl)CCOC(F)(F)F + 3 [H][H] (hydrogen) → NC(Cl)CCOC(F)(F)F + 2 O (water): reduction of the nitro group with hydrogen; -4.977
O=[N+]([O-])C(Cl)CCOC(F)(F)F + O (water) → O=[N+]([O-])C(O)CCOC(F)(F)F + Cl (hydrogen chloride): exchange of chlorine for hydroxyl; -0.147
O=[N+]([O-])C(Cl)CCOc1ccccc1 + 3 [H][H] (hydrogen) → NC(Cl)CCOc1ccccc1 + 2 O (water): reduction of the nitro group with hydrogen; -4.897
O=[N+]([O-])C(Cl)CCOc1ccccc1 → O=[N+]([O-])C=CCOc1ccccc1 + Cl (hydrogen chloride): loss of hydrogen chloride; 0.543
O=[N+]([O-])C(Cl)CCOc1ccccc1 + ClCl (chlorine) → O=[N+]([O-])C(Cl)CCOc1ccccc1Cl + Cl (hydrogen chloride): chlorination of the aromatic ring; -1.213
O=[N+]([O-])C(Cl)CCOc1ccccc1 + O[N+](=O)[O-] (nitric acid) → O=[N+]([O-])c1cccc(OCCC(Cl)[N+](=O)[O-])c1 + O (water): nitration of the aromatic ring with nitric acid; -1.310
O=[N+]([O-])C(Cl)CCOc1ccccc1 + O[N+](=O)[O-] (nitric acid) → O=[N+]([O-])c1ccccc1OCCC(Cl)[N+](=O)[O-] + O (water): nitration of the aromatic ring with nitric acid; -1.113
O=[N+]([O-])C(Cl)CCOc1ccccc1 + C (methane) → CCCOc1ccccc1 + O=[N+]([O-])CCl: exchange of groups with methane; 0.366
O=[N+]([O-])C(Cl)CCOc1ccccc1 + O (water) → O=[N+]([O-])C(O)CCOc1ccccc1 + Cl (hydrogen chloride): exchange of chlorine for hydroxyl; -0.181
O=[N+]([O-])C(Cl)CCOc1ccccc1 + ClCl (chlorine) → O=[N+]([O-])C(Cl)CC(Cl)Oc1ccccc1 + Cl (hydrogen chloride): chlorination of a saturated carbon; -1.339